Computed bonds broken and formed (gas phase, 298.15 K, bond dissociation enthalpies in kcal/mol, ±0.6 kcal/mol):

C#CC1CCN(C(F)(F)F)C(=O)C1 + hydrogen bromide, Br -> bromoacetylene, C#CBr + O=C1CCCCN1C(F)(F)F: ΔH 16.1 kcal/mol
  broken: C-C in C#CC1CCN(C(F)(F)F)C(=O)C1 123.7, Br-H in hydrogen bromide, Br 87.2
  formed: C-Br in bromoacetylene, C#CBr 95.3, C-H in O=C1CCCCN1C(F)(F)F 99.5